# Bond lengths and angles (calculated, isolated molecules, atoms numbered as in the SMILES, hydrogens last)

## OCCc1nccs1

bond: length (Å)
- O1-C2: 1.409
- C2-C3: 1.525
- C3-C4: 1.498
- C4:N5: 1.306
- N5:C6: 1.374
- C6:C7: 1.360
- C7:S8: 1.712
- S8:C4: 1.727
- O1-H9: 0.966
- C2-H10: 1.095
- C2-H11: 1.088
- C3-H12: 1.092
- C3-H13: 1.091
- C6-H14: 1.078
- C7-H15: 1.076

angle: value (degrees)
- O1-C2-C3: 112.3
- C2-C3-C4: 111.7
- C3-C4-N5: 123.7
- C3-C4-S8: 122.3
- N5-C4-S8: 113.9
- C4-N5-C6: 111.1
- N5-C6-C7: 115.5
- C6-C7-S8: 109.6
- C7-S8-C4: 89.9

## OCCc1ncn[nH]1

bond: length (Å)
- O1-C2: 1.408
- C2-C3: 1.526
- C3-C4: 1.490
- C4:N5: 1.323
- N5:C6: 1.362
- C6:N7: 1.317
- N7:N8: 1.355
- N8:C4: 1.343
- O1-H9: 0.966
- C2-H10: 1.088
- C2-H11: 1.095
- C3-H12: 1.091
- C3-H13: 1.092
- C6-H14: 1.075
- N8-H15: 1.003

angle: value (degrees)
- O1-C2-C3: 112.0
- C2-C3-C4: 111.1
- C3-C4-N5: 125.9
- C3-C4-N8: 125.2
- N5-C4-N8: 108.9
- C4-N5-C6: 103.3
- N5-C6-N7: 115.0
- C6-N7-N8: 101.7
- N7-N8-C4: 111.1

## OCCc1ncnc(C(=C/Cl)/N=N/[C@H]2CCCCCOC2)n1

bond: length (Å)
- O1-C2: 1.417
- C2-C3: 1.521
- C3-C4: 1.498
- C4:N5: 1.339
- N5:C6: 1.328
- C6:N7: 1.332
- N7:C8: 1.334
- C8-C9: 1.480
- C9=C10: 1.339
- C10-Cl11: 1.706
- C9-N12: 1.425
- N12=N13: 1.246
- N13-C14: 1.465
- C14-C15: 1.527
- C15-C16: 1.534
- C16-C17: 1.537
- C17-C18: 1.530
- C18-C19: 1.523
- C19-O20: 1.415
- O20-C21: 1.413
- C8:N22: 1.334
- N22:C4: 1.335
- C21-C14: 1.522
- O1-H23: 0.965
- C2-H24: 1.095
- C2-H25: 1.088
- C3-H26: 1.093
- C3-H27: 1.091
- C6-H28: 1.082
- C10-H29: 1.078
- C14-H30: 1.095
- C15-H31: 1.091
- C15-H32: 1.090
- C16-H33: 1.091
- C16-H34: 1.095
- C17-H35: 1.093
- C17-H36: 1.091
- C18-H37: 1.092
- C18-H38: 1.093
- C19-H39: 1.090
- C19-H40: 1.096
- C21-H41: 1.091
- C21-H42: 1.092

angle: value (degrees)
- O1-C2-C3: 112.3
- C2-C3-C4: 113.7
- C3-C4-N5: 117.8
- C3-C4-N22: 118.1
- N5-C4-N22: 124.2
- C4-N5-C6: 114.5
- N5-C6-N7: 126.4
- C6-N7-C8: 114.2
- N7-C8-C9: 117.7
- N7-C8-N22: 124.7
- C9-C8-N22: 117.6
- C8-C9-C10: 119.0
- C8-C9-N12: 121.2
- C10-C9-N12: 119.7

## OCCc1ncnc(C(=C\Cl)/N=N/[C@H]2CCCCCOC2)n1

bond: length (Å)
- O1-C2: 1.411
- C2-C3: 1.520
- C3-C4: 1.498
- C4:N5: 1.339
- N5:C6: 1.328
- C6:N7: 1.331
- N7:C8: 1.334
- C8-C9: 1.475
- C9=C10: 1.338
- C10-Cl11: 1.709
- C9-N12: 1.434
- N12=N13: 1.243
- N13-C14: 1.469
- C14-C15: 1.530
- C15-C16: 1.528
- C16-C17: 1.528
- C17-C18: 1.534
- C18-C19: 1.524
- C19-O20: 1.415
- O20-C21: 1.405
- C8:N22: 1.334
- N22:C4: 1.336
- C21-C14: 1.537
- O1-H23: 0.964
- C2-H24: 1.094
- C2-H25: 1.088
- C3-H26: 1.091
- C3-H27: 1.093
- C6-H28: 1.082
- C10-H29: 1.079
- C14-H30: 1.091
- C15-H31: 1.092
- C15-H32: 1.091
- C16-H33: 1.092
- C16-H34: 1.095
- C17-H35: 1.092
- C17-H36: 1.091
- C18-H37: 1.092
- C18-H38: 1.091
- C19-H39: 1.096
- C19-H40: 1.090
- C21-H41: 1.090
- C21-H42: 1.095

angle: value (degrees)
- O1-C2-C3: 112.8
- C2-C3-C4: 114.2
- C3-C4-N5: 117.3
- C3-C4-N22: 118.5
- N5-C4-N22: 124.2
- C4-N5-C6: 114.8
- N5-C6-N7: 126.3
- C6-N7-C8: 114.1
- N7-C8-C9: 115.6
- N7-C8-N22: 125.1
- C9-C8-N22: 119.3
- C8-C9-C10: 127.7
- C8-C9-N12: 112.9
- C10-C9-N12: 119.4

## OCCc1ncnc2c1CCNC2

bond: length (Å)
- O1-C2: 1.411
- C2-C3: 1.520
- C3-C4: 1.505
- C4:N5: 1.338
- N5:C6: 1.334
- C6:N7: 1.324
- N7:C8: 1.339
- C8:C9: 1.391
- C9-C10: 1.505
- C10-C11: 1.520
- C11-N12: 1.456
- N12-C13: 1.454
- C9:C4: 1.400
- C13-C8: 1.501
- O1-H14: 0.964
- C2-H15: 1.088
- C2-H16: 1.094
- C3-H17: 1.094
- C3-H18: 1.093
- C6-H19: 1.082
- C10-H20: 1.091
- C10-H21: 1.092
- C11-H22: 1.088
- C11-H23: 1.101
- N12-H24: 1.010
- C13-H25: 1.101
- C13-H26: 1.088

angle: value (degrees)
- O1-C2-C3: 112.5
- C2-C3-C4: 113.9
- C3-C4-N5: 117.6
- C3-C4-C9: 121.2
- N5-C4-C9: 121.2
- C4-N5-C6: 116.9
- N5-C6-N7: 126.9
- C6-N7-C8: 116.0
- N7-C8-C9: 122.5
- N7-C8-C13: 116.2
- C9-C8-C13: 121.3
- C8-C9-C10: 120.9
- C8-C9-C4: 116.5
- C10-C9-C4: 122.6

## OCCc1ncncc1B(O)O

bond: length (Å)
- O1-C2: 1.424
- C2-C3: 1.529
- C3-C4: 1.497
- C4:N5: 1.340
- N5:C6: 1.332
- C6:N7: 1.331
- N7:C8: 1.335
- C8:C9: 1.395
- C9-B10: 1.568
- B10-O11: 1.367
- B10-O12: 1.363
- C9:C4: 1.403
- O1-H13: 0.959
- C2-H14: 1.092
- C2-H15: 1.088
- C3-H16: 1.087
- C3-H17: 1.089
- C6-H18: 1.082
- C8-H19: 1.083
- O11-H20: 0.958
- O12-H21: 0.958

angle: value (degrees)
- O1-C2-C3: 112.3
- C2-C3-C4: 110.7
- C3-C4-N5: 116.2
- C3-C4-C9: 121.9
- N5-C4-C9: 121.7
- C4-N5-C6: 116.8
- N5-C6-N7: 127.3
- C6-N7-C8: 115.0
- N7-C8-C9: 123.9
- C8-C9-B10: 119.7
- C8-C9-C4: 115.4
- B10-C9-C4: 124.9
- C9-B10-O11: 115.8
- C9-B10-O12: 119.5